# Reaction enthalpies from bond strengths, computed (gas phase, 298.15 K, bond dissociation enthalpies in kcal/mol, machine-learned potential, ±0.4 kcal/mol)

ketene (C=C=O) + hydrogen bromide (Br) -> O=C=CBr + hydrogen ([H][H])
Broken: C-H in ketene (C=C=O) 106.0, Br-H in hydrogen bromide (Br) 87.2
Formed: C-Br in O=C=CBr 66.0, H-H in hydrogen ([H][H]) 104.1
ΔH = 193.2 - 170.1 = 23.1 kcal/mol

CC(=O)C=C=O + hydrogen peroxide (OO) -> O=C=CO + acetic acid (CC(=O)O)
Broken: C-C in CC(=O)C=C=O 92.0, O-O in hydrogen peroxide (OO) 50.1
Formed: C-O in O=C=CO 87.1, C-O in acetic acid (CC(=O)O) 109.3
ΔH = 142.1 - 196.4 = -54.3 kcal/mol